# Computed electron affinities of radicals (gas phase, 298.15 K, ±0.5 kcal/mol)

| radical | anion | electron affinity (kcal/mol) |
| --- | --- | --- |
| C=CCCC([NH])C=C | C=CCCC([NH-])C=C | 27.3 |
| C=CCC[C](C#N)C=C | C=CCC[C-](C#N)C=C | 40.9 |
| C=C[C](C=O)N=C=O | C=C[C-](C=O)N=C=O | 51.1 |
| C=CC([CH]C#N)N=C=O | C=CC([CH-]C#N)N=C=O | 51.8 |
| C=CCCC([S])C=C | C=CCCC([S-])C=C | 53.8 |